Isomers, calculated (gas phase, 298.15 K)

C10H13NO (±0.2 kcal/mol)

isomer	ΔH relative to the lowest isomer listed (kcal/mol)
C#CCC(=O)/C(=C/C=C)N(C)C	0.8
C#CCC(=O)/C(=C\C=C)N(C)C	0.0

C3H8N2Si (±0.3 kcal/mol)

isomer	ΔH relative to the lowest isomer listed (kcal/mol)
N/N=C/C=C/[SiH3]	42.0
[SiH3][C@@H]1CCN=N1	34.8
N/C=C\C=N\[SiH3]	7.1
[SiH3]C1=NNCC1	31.4
N#C[SiH2]CCN	0.0
N#C[C@@H](N)C[SiH3]	13.4

C15H12N4O (±0.9 kcal/mol)

isomer	ΔH relative to the lowest isomer listed (kcal/mol)
O=C(Nc1ccccc1)Nc1ccc2cncnc2c1	0.0
ONc1c(/C=C/c2cncnc2)ccc2cnccc12	69.4
Cc1nc(NC(=O)c2ccccc2)nc2ccncc12	1.0

C11H10N2O (±0.2 kcal/mol)

isomer	ΔH relative to the lowest isomer listed (kcal/mol)
N#CC/C=C/c1cccc(C(N)=O)c1	0.0
N#CC/C=C\c1cccc(C(N)=O)c1	0.5

C5H9BrN2O3 (±0.5 kcal/mol)

isomer	ΔH relative to the lowest isomer listed (kcal/mol)
CC(=O)O[C@@H](N)C(=O)NCBr	5.5
CC(=O)OCNC(=O)NCBr	0.0
COC(=O)[C@@H](N)C(=O)NCBr	13.4
CC(=O)N[C@@H](Br)CC[N+](=O)[O-]	70.8
CC(=O)NCNC(=O)OCBr	1.3
COC(=O)CNC(=O)NCBr	6.6
CC(=O)OCNC(=O)[C@@H](N)Br	4.6

C13H18F3N3O3S (±1 kcal/mol)

isomer	ΔH relative to the lowest isomer listed (kcal/mol)
CN[C@@H]1CN[C@@H]2[C@H]1C[C@@H](C(F)(F)F)[C@@H]2S(=O)(=O)Nc1ccoc1	0.0
C[C@@](C/C=N\O)(CC(F)(F)F)c1ccc(CN)cc1S(N)(=O)=O	16.3